**Calculated conformers (isolated molecules, atoms numbered as in the SMILES, hydrogens last, machine-learned potential, ±0.4 kJ/mol)**

C[Si](C)(C)/C=C/C=C/C=C/F

| conformer | shape | ΔE (kJ/mol) |
| --- | --- | --- |
| 1 | C1-Si2-C5-C6 180°; C5-C6-C7-C8 180°; C7-C8-C9-C10 180° | 0.0 |
| 2 | C1-Si2-C5-C6 -117°; C5-C6-C7-C8 -21°; C7-C8-C9-C10 -180° | 8.2 |
| 3 | C1-Si2-C5-C6 121°; C5-C6-C7-C8 -28°; C7-C8-C9-C10 -37° | 20.0 |

C[Si](C)(C)/C=C/C=C\C=C\F

| conformer | shape | ΔE (kJ/mol) |
| --- | --- | --- |
| 1 | C1-Si2-C5-C6 180°; C5-C6-C7-C8 -180°; C7-C8-C9-C10 180° | 0.0 |
| 2 | C1-Si2-C5-C6 119°; C5-C6-C7-C8 41°; C7-C8-C9-C10 -175° | 7.9 |
| 3 | C1-Si2-C5-C6 0°; C5-C6-C7-C8 -43°; C7-C8-C9-C10 -50° | 27.9 |

C[Si](C)(C)/C=C/C=C/C=C\N

| conformer | shape | ΔE (kJ/mol) |
| --- | --- | --- |
| 1 | C1-Si2-C5-C6 176°; C5-C6-C7-C8 -179°; C7-C8-C9-C10 -180°; C9-C10-N11-H27 -155° | 0.0 |
| 2 | C1-Si2-C5-C6 -119°; C5-C6-C7-C8 -178°; C7-C8-C9-C10 26°; C9-C10-N11-H27 22° | 0.3 |
| 3 | C1-Si2-C5-C6 -120°; C5-C6-C7-C8 -25°; C7-C8-C9-C10 179°; C9-C10-N11-H27 20° | 8.5 |

C[Si](C)(C)/C=C/C=C\C=C\N

| conformer | shape | ΔE (kJ/mol) |
| --- | --- | --- |
| 1 | C1-Si2-C5-C6 1°; C5-C6-C7-C8 180°; C7-C8-C9-C10 180°; C9-C10-N11-H27 -153° | 0.0 |
| 2 | C1-Si2-C5-C6 -57°; C5-C6-C7-C8 179°; C7-C8-C9-C10 -180°; C9-C10-N11-H27 19° | 5.0 |
| 3 | C1-Si2-C5-C6 1°; C5-C6-C7-C8 172°; C7-C8-C9-C10 -37°; C9-C10-N11-H27 148° | 13.3 |
| 4 | C1-Si2-C5-C6 -1°; C5-C6-C7-C8 -38°; C7-C8-C9-C10 178°; C9-C10-N11-H27 151° | 13.7 |

C[Si](C)(C)/C=C/C=C/C=C\OC(F)(F)F

| conformer | shape | ΔE (kJ/mol) |
| --- | --- | --- |
| 1 | C1-Si2-C5-C6 120°; C5-C6-C7-C8 179°; C7-C8-C9-C10 -180°; C9-C10-O11-C12 -177°; C10-O11-C12-F13 -180° | 0.0 |
| 2 | C1-Si2-C5-C6 121°; C5-C6-C7-C8 179°; C7-C8-C9-C10 0°; C9-C10-O11-C12 -178°; C10-O11-C12-F13 -59° | 10.6 |
| 3 | C1-Si2-C5-C6 -119°; C5-C6-C7-C8 -24°; C7-C8-C9-C10 180°; C9-C10-O11-C12 -172°; C10-O11-C12-F13 -61° | 13.0 |
| 4 | C1-Si2-C5-C6 2°; C5-C6-C7-C8 -25°; C7-C8-C9-C10 180°; C9-C10-O11-C12 174°; C10-O11-C12-F13 -60° | 13.0 |

C[Si](C)(C)/C=C/C=C\C=C/OC(F)(F)F

| conformer | shape | ΔE (kJ/mol) |
| --- | --- | --- |
| 1 | C1-Si2-C5-C6 -118°; C5-C6-C7-C8 -179°; C7-C8-C9-C10 179°; C9-C10-O11-C12 -172°; C10-O11-C12-F13 60° | 0.0 |
| 2 | C1-Si2-C5-C6 179°; C5-C6-C7-C8 -180°; C7-C8-C9-C10 180°; C9-C10-O11-C12 180°; C10-O11-C12-F13 -60° | 4.9 |
| 3 | C1-Si2-C5-C6 -121°; C5-C6-C7-C8 -42°; C7-C8-C9-C10 174°; C9-C10-O11-C12 166°; C10-O11-C12-F13 -60° | 12.5 |